## Bond dissociation enthalpies (calculated, isolated molecules, 298.15 K, ±0.5 kcal/mol)

### BrCC=NCBr

bond	radicals formed	bond dissociation enthalpy (kcal/mol)
C-Br	[Br] + [CH2]C=NCBr	57.8
C-C	[CH2]Br + [CH]=NCBr	90.4
C-N	[N]=CCBr + [CH2]Br	74.9
C-Br	[CH2]N=CCBr + [Br]	56.4
C-H	Br[CH]C=NCBr + [H]	88.0
C-H	BrC[C]=NCBr + [H]	100.1
C-H	Br[CH]N=CCBr + [H]	85.5

### BrCC=NCC1CC1

bond	radicals formed	bond dissociation enthalpy (kcal/mol)
C-Br	[Br] + [CH2]C=NCC1CC1	59.2
C-C	[CH2]Br + [CH]=NCC1CC1	89.2
C-N	[N]=CCBr + [CH2]C1CC1	74.5
C-C	[CH2]N=CCBr + [CH]1CC1	86.4
C-H	Br[CH]C=NCC1CC1 + [H]	88.9
C-H	BrC[C]=NCC1CC1 + [H]	98.9
C-H	BrCC=N[CH]C1CC1 + [H]	83.8
C-H	BrCC=NC[C]1CC1 + [H]	107.2
C-H	BrCC=NCC1[CH]C1 + [H]	108.8

### BrCN=CCCc1ccccc1

bond	radicals formed	bond dissociation enthalpy (kcal/mol)
C-Br	[Br] + [CH2]N=CCCc1ccccc1	58.6
C-N	[CH2]Br + [N]=CCCc1ccccc1	74.1
C-C	[CH]=NCBr + [CH2]Cc1ccccc1	92.9
C-C	[CH2]C=NCBr + [CH2]c1ccccc1	66.4
C-C	[CH2]CC=NCBr + [c]1ccccc1	103.1
C-H	Br[CH]N=CCCc1ccccc1 + [H]	87.3
C-H	BrCN=[C]CCc1ccccc1 + [H]	97.5
C-H	BrCN=C[CH]Cc1ccccc1 + [H]	86.4
C-H	BrCN=CC[CH]c1ccccc1 + [H]	87.8
C-H	BrCN=CCCc1[c]cccc1 + [H]	112.4
C-H	BrCN=CCCc1c[c]ccc1 + [H]	112.5
C-H	BrCN=CCCc1cc[c]cc1 + [H]	112.9

### C#CCC=NCC(=O)O

bond	radicals formed	bond dissociation enthalpy (kcal/mol)
C-C	[C]#C + [CH2]C=NCC(=O)O	112.2
C-C	C#C[CH2] + [CH]=NCC(=O)O	79.7
C-N	C#CCC=[N] + [CH2]C(=O)O	70.4
C-C	C#CCC=N[CH2] + O=[C]O	79.5
C-O	C#CCC=NC[C]=O + [OH]	109.5
C-H	[C]#CCC=NCC(=O)O + [H]	133.8
C-H	C#C[CH]C=NCC(=O)O + [H]	81.9
C-H	C#CC[C]=NCC(=O)O + [H]	99.3
C-H	C#CCC=N[CH]C(=O)O + [H]	84.1
O-H	C#CCC=NCC([O])=O + [H]	110.7

### C#CCC=NCC(C)=O

bond	radicals formed	bond dissociation enthalpy (kcal/mol)
C-C	[C]#C + [CH2]C=NCC(C)=O	112.6
C-C	C#C[CH2] + [CH]=NCC(C)=O	79.0
C-N	C#CCC=[N] + [CH2]C(C)=O	69.4
C-C	C#CCC=N[CH2] + C[C]=O	71.2
C-C	C#CCC=NC[C]=O + [CH3]	85.7
C-H	[C]#CCC=NCC(C)=O + [H]	133.6
C-H	C#C[CH]C=NCC(C)=O + [H]	80.6
C-H	C#CC[C]=NCC(C)=O + [H]	99.1
C-H	C#CCC=N[CH]C(C)=O + [H]	81.9
C-H	C#CCC=NCC([CH2])=O + [H]	95.8

### C#CCC=NCC=C

bond	radicals formed	bond dissociation enthalpy (kcal/mol)
C-C	[C]#C + [CH2]C=NCC=C	113.1
C-C	C#C[CH2] + [CH]=NCC=C	78.3
C-N	C#CCC=[N] + [CH2]C=C	61.0
C-C	C#CCC=N[CH2] + [CH]=C	88.7
C-H	[C]#CCC=NCC=C + [H]	133.4
C-H	C#C[CH]C=NCC=C + [H]	80.8
C-H	C#CC[C]=NCC=C + [H]	98.7
C-H	C#CCC=N[CH]C=C + [H]	77.5
C-H	C#CCC=NC[C]=C + [H]	108.9
C-H	[CH]=CCN=CCC#C + [H]	111.2

### C#CCC=NCCN

bond	radicals formed	bond dissociation enthalpy (kcal/mol)
C-C	[C]#C + [CH2]C=NCCN	113.1
C-C	C#C[CH2] + [CH]=NCCN	78.7
C-N	C#CCC=[N] + [CH2]CN	77.7
C-C	C#CCC=N[CH2] + [CH2]N	72.5
C-N	C#CCC=NC[CH2] + [NH2]	87.3
C-H	[C]#CCC=NCCN + [H]	133.4
C-H	C#C[CH]C=NCCN + [H]	81.2
C-H	C#CC[C]=NCCN + [H]	98.9
C-H	C#CCC=N[CH]CN + [H]	87.9
C-H	C#CCC=NC[CH]N + [H]	92.9
N-H	C#CCC=NCC[NH] + [H]	101.0

### C#CCC=NCCO

bond	radicals formed	bond dissociation enthalpy (kcal/mol)
C-C	[C]#C + [CH2]C=NCCO	112.8
C-C	C#C[CH2] + [CH]=NCCO	78.7
C-N	C#CCC=[N] + [CH2]CO	78.0
C-C	C#CCC=N[CH2] + [CH2]O	77.1
C-O	C#CCC=NC[CH2] + [OH]	96.2
C-H	[C]#CCC=NCCO + [H]	133.5
C-H	C#C[CH]C=NCCO + [H]	81.0
C-H	C#CC[C]=NCCO + [H]	98.5
C-H	C#CCC=N[CH]CO + [H]	86.9
C-H	C#CCC=NC[CH]O + [H]	95.0
O-H	C#CCC=NCC[O] + [H]	107.0